# Calculated proton affinities (gas phase, 298.15 K, ±2 kJ/mol)

## CC(C)(C)CCCS

ion formed,atom,proton affinity (kJ/mol)
CC(C)(C)CCC[SH2+],S,806.4

## CCCC=Cc1cccc(N)c1

ion formed,atom,proton affinity (kJ/mol)
CCCC=Cc1cccc([NH3+])c1,N,891.8

## NC(=O)c1cccc(C=CCO)c1

ion formed,atom,proton affinity (kJ/mol)
NC(=[OH+])c1cccc(C=CCO)c1,O,904.2
NC(=O)c1cccc(C=CC[OH2+])c1,O,807.5

## C=C(C)CC(CO)c1ccc(F)cc1

ion formed,atom,proton affinity (kJ/mol)
C=C(C)CC(C[OH2+])c1ccc(F)cc1,O,833.1